Geometry and vibrations of CCCC(=O)CO, C5H10O2 (computed, isolated molecules, Å, at the energy minimum)

17
CCCC(=O)CO C5H10O2
H -0.63 2.97 1.11
H 2.49 -1.33 -1.36
H 1.16 -2.02 0.80
H -2.26 1.34 0.16
H 0.67 1.81 0.89
O 2.28 -2.16 -0.93
C -0.90 -0.28 -0.10
H -1.59 -0.78 -0.79
H -0.98 1.66 -0.99
C 1.05 -1.95 -0.29
O 1.14 0.19 -1.27
C -1.20 1.21 -0.02
H -0.62 1.48 2.05
C 0.49 -0.59 -0.61
C -0.40 1.91 1.07
H -1.03 -0.76 0.87
H 0.33 -2.72 -0.58

Harmonic vibrations (cm^-1): 38, 94, 137, 180, 253, 310, 362, 412, 438, 486, 655, 778, 807, 884, 906, 977, 1056, 1072, 1116, 1141, 1174, 1236, 1280, 1304, 1316, 1380, 1406, 1421, 1458, 1462, 1493, 1494, 1509, 1516, 1771, 3003, 3026, 3038, 3042, 3055, 3068, 3096, 3117, 3126, 3718
Zero-point energy: 4.005 eV
Entropy at 298.15 K (vibrations below 60 cm^-1 counted as 60): 373.2 J/(mol K)
Rotational constants (GHz): 5.932, 1.358, 1.283